## Computed electron affinities of radicals (gas phase, 298.15 K, ±2 kJ/mol)

| radical | anion | electron affinity (kJ/mol) |
| --- | --- | --- |
| COc1cccc(C=CC[S])c1 | COc1cccc(C=CC[S-])c1 | 237.9 |
| CC(C)C=CC([O])=O | CC(C)C=CC(=O)[O-] | 325.1 |
| [CH2]C(=O)CC(=O)C(C)=O | [CH2-]C(=O)CC(=O)C(C)=O | 238.8 |
| CC(=O)[CH]C(=O)C(C)=O | CC(=O)[CH-]C(=O)C(C)=O | 307.2 |
| [CH2]C(=O)C(=O)CC(C)=O | [CH2-]C(=O)C(=O)CC(C)=O | 253.4 |
| COC([O])(O)Cc1cccs1 | COC([O-])(O)Cc1cccs1 | 321.3 |
| CC[C](S)C(=O)NCc1ccccc1 | CC[C-](S)C(=O)NCc1ccccc1 | 181.9 |
| CCC([S])C(=O)NCc1ccccc1 | CCC([S-])C(=O)NCc1ccccc1 | 264.5 |
| CCC(S)C(=O)[N]Cc1ccccc1 | CCC(S)C(=O)[N-]Cc1ccccc1 | 309.0 |
| C1CCC23CC[N]C2CCOC3SC1 | C1CCC23CC[N-]C2CCOC3SC1 | 105.8 |
| C1=C2CCC2=N[N]1 | c1[n-]nc2c1CC2 | 268.4 |